A distorted molecule: calculated positions (Å) and forces (eV/Å, ±0.009); atoms in the order of the SMILES, hydrogens last

CC#CCOC=O:

Energy above the relaxed shape: 0.371 eV

atom x y z Fx Fy Fz
C1 -2.701 -0.448 1.370 2.713 -5.174 -1.924
C2 -1.358 -0.166 0.875 0.004 -0.093 -0.019
C3 -0.251 0.057 0.456 0.071 0.027 -0.022
C4 1.094 0.338 -0.020 -0.011 -0.054 0.008
O5 1.166 -0.029 -1.413 0.014 0.010 -0.001
C6 2.367 0.172 -1.963 0.009 0.009 0.022
O7 3.329 0.614 -1.397 -0.026 -0.011 -0.016
H8 -3.127 0.354 1.671 -2.866 5.419 2.029
H9 -3.311 -0.882 0.580 0.052 -0.091 -0.018
H10 -2.666 -1.152 2.199 0.040 -0.083 -0.049
H11 1.340 1.393 0.080 0.006 0.030 -0.001
H12 1.838 -0.233 0.534 -0.011 0.012 -0.007
H13 2.340 -0.129 -3.013 0.006 0.000 -0.003